Computed bond lengths and angles of CS(=O)(=O)c1ccccc1CCc1cncnc1 (gas phase, atoms numbered as in the SMILES, hydrogens last):

bond	length (Å)
C1-S2	1.767
S2=O3	1.432
S2=O4	1.436
S2-C5	1.774
C5:C6	1.394
C6:C7	1.388
C7:C8	1.389
C8:C9	1.389
C9:C10	1.396
C10-C11	1.505
C11-C12	1.538
C12-C13	1.499
C13:C14	1.389
C14:N15	1.335
N15:C16	1.332
C16:N17	1.334
N17:C18	1.334
C10:C5	1.403
C18:C13	1.393

angle	value (degrees)
C1-S2-O3	107.3
C1-S2-O4	107.9
C1-S2-C5	103.7
O3-S2-O4	119.7
O3-S2-C5	107.8
O4-S2-C5	109.3
S2-C5-C6	115.9
S2-C5-C10	122.6
C6-C5-C10	121.5
C5-C6-C7	120.0
C6-C7-C8	119.4
C7-C8-C9	120.1
C8-C9-C10	121.8
C9-C10-C11	118.3